Reaction thermochemistry (calculated, isolated molecules, 298.15 K, ±0.02 eV)

| reaction | type | reaction enthalpy (eV) | ΔG (eV) | log10 K |
| --- | --- | --- | --- | --- |
| CCC=C(C)C1CC1 + [H][H] (hydrogen) ⇌ CCCC(C)C1CC1 | hydrogenation of the C=C bond | -1.200 | -0.797 | 13.5 |
| CCC=C(C)C1CC1 + Cl (hydrogen chloride) ⇌ CCCC(C)(Cl)C1CC1 | addition of hydrogen chloride to the C=C bond | -0.727 | -0.210 | 3.5 |
| CCC=C(C)C1CC1 + O (water) ⇌ CCC(O)C(C)C1CC1 | addition of water to the C=C bond | -0.414 | 0.103 | -1.7 |
| CCC=C(C)C1CC1 + C (methane) ⇌ CC (ethane) + CC=C(C)C1CC1 | exchange of groups with methane | 0.104 | 0.067 | -1.1 |
| CCC=C(C)C1CC1 + Cl (hydrogen chloride) ⇌ CCC(Cl)C(C)C1CC1 | addition of hydrogen chloride to the C=C bond | -0.665 | -0.165 | 2.8 |
| CCC=C(C)C1CC1 + O (water) ⇌ CCCC(C)(O)C1CC1 | addition of water to the C=C bond | -0.509 | 0.021 | -0.4 |
| CCC=C(C)C1CC1 + ClCl (chlorine) ⇌ CCC=C(C)C1(Cl)CC1 + Cl (hydrogen chloride) | chlorination of a saturated carbon | -1.291 | -1.238 | 20.9 |
| CCC=C(C)C1CC1 + ClCl (chlorine) ⇌ CC(=CCCCl)C1CC1 + Cl (hydrogen chloride) | chlorination of a saturated carbon | -1.264 | -1.248 | 21.1 |